Electron affinities of radicals (computed, gas phase, 298.15 K, machine-learned potential, ±0.03 eV)

radical: anion, electron affinity (eV)
- CN(c1ncccc1N[CH]C(=O)O)C12NCSC1CCCS2: CN(c1ncccc1N[CH-]C(=O)O)C12NCSC1CCCS2, 2.029
- N#C[CH]C1C(=O)NC(=O)C1Cc1ccccc1: N#C[CH-]C1C(=O)NC(=O)C1Cc1ccccc1, 2.108
- [CH2]C(=O)Oc1ccc(C(C)(C)C)cc1: [CH2-]C(=O)Oc1ccc(C(C)(C)C)cc1, 2.156
- CN(c1ncccc1NCC(=O)O)C12[N]CSC1CCCS2: CN(c1ncccc1NCC(=O)O)C12[N-]CSC1CCCS2, 2.505
- CN(c1ncccc1[N]CC(=O)O)C12NCSC1CCCS2: CN(c1ncccc1[N-]CC(=O)O)C12NCSC1CCCS2, 2.511
- N#CCC1[C](Cc2ccccc2)C(=O)NC1=O: N#CCC1C(=O)NC(=O)[C-]1Cc1ccccc1, 2.567
- N#CC[C]1C(=O)NC(=O)C1Cc1ccccc1: N#CC[C-]1C(=O)NC(=O)C1Cc1ccccc1, 2.629
- [CH2]C(=O)Nc1cc(C(N)=O)ccc1[N+](=O)[O-]: [CH2-]C(=O)Nc1cc(C(N)=O)ccc1[N+](=O)[O-], 2.670
- CN(C)c1ccc2cccc(C([NH])=O)c2c1: CN(C)c1ccc2cccc(C([NH-])=O)c2c1, 3.052
- CC(=O)[N]c1cc(C(N)=O)ccc1[N+](=O)[O-]: CC(=O)[N-]c1cc(C(N)=O)ccc1[N+](=O)[O-], 3.520
- CC(=O)Nc1cc(C([NH])=O)ccc1[N+](=O)[O-]: CC(=O)Nc1cc(C([NH-])=O)ccc1[N+](=O)[O-], 3.588
- N#CCC1C(=O)[N]C(=O)C1Cc1ccccc1: N#CCC1C(=O)[N-]C(=O)C1Cc1ccccc1, 4.537